Enthalpies of isomers, computed (gas phase, 298.15 K)

**C15H11N5O3S (±0.3 kcal/mol)**

| isomer | relative enthalpy (kcal/mol) |
| --- | --- |
| O=C(Oc1nnno1)[C@@H]1Cc2cccc(/C=N/c3cnsc3)c2C1 | 0.0 |
| O=C(Oc1nnno1)[C@@H]1Cc2cccc(/C=N\c3cnsc3)c2C1 | 3.6 |

**C11H19N3 (±0.2 kcal/mol)**

| isomer | relative enthalpy (kcal/mol) |
| --- | --- |
| CC(C)[C@@]1(C#N)C[C@H]2CCN[C@H]2CN1 | 0.0 |
| CC(C)[C@@]1(C#N)C[C@@H]2CCN[C@@H]2CN1 | 0.2 |
| CC(C)[C@@]1(C#N)C[C@H]2CCN[C@@H]2CN1 | 0.5 |
| CC(C)[C@@]1(C#N)C[C@@H]2CCN[C@H]2CN1 | 3.9 |

**C9H10F2O (±0.5 kcal/mol)**

| isomer | relative enthalpy (kcal/mol) |
| --- | --- |
| COc1ccc(CC(F)F)cc1 | 0.0 |
| CO[C@@H](F)Cc1ccc(F)cc1 | 1.0 |
| FC(F)COCc1ccccc1 | 5.3 |
| FC[C@@H](F)COc1ccccc1 | 9.6 |
| C#CC[C@@H](/C=C/C(F)F)OC=C | 69.5 |
| C#CC[C@@H](C=C)O/C=C/C(F)F | 69.9 |
| C#CC/C=C/[C@@H](OC=C)C(F)F | 71.3 |
| C#CC/C=C\O[C@@H](C=C)C(F)F | 72.1 |

**C10H15FN2O3 (±0.7 kcal/mol)**

| isomer | relative enthalpy (kcal/mol) |
| --- | --- |
| CC(=O)N[C@@H]1C[C@@H](F)C[C@H](C(C)=O)N1C=O | 0.0 |
| COC(=O)n1cc(C(C)(C)[C@@H](F)CO)cn1 | 32.5 |
| O=CCC(=O)[C@@]12CCCN[C@@]1(F)CNCO2 | 37.6 |